Bond dissociation enthalpy by substituent (computed, gas phase, 298.15 K, machine-learned potential, ±2 kJ/mol)

substituent: molecule | product | bond dissociation enthalpy (kJ/mol)
dimethylamino: CN(C)COS(=O)(=O)O | CN(C)COS([O])(=O)=O + [H] | 419.8
allyl: C=CCCOS(=O)(=O)O | C=CCCOS([O])(=O)=O + [H] | 456.4
4-cyanophenyl: N#Cc1ccc(COS(=O)(=O)O)cc1 | N#Cc1ccc(COS([O])(=O)=O)cc1 + [H] | 458.9
amino: NCOS(=O)(=O)O | NCOS([O])(=O)=O + [H] | 459.6
acetamido: CC(=O)NCOS(=O)(=O)O | CC(=O)NCOS([O])(=O)=O + [H] | 479.6